# Reaction enthalpies from bond strengths, calculated (gas phase, 298.15 K, bond dissociation enthalpies in kJ/mol, ±2 kJ/mol)

Oc1cccc2ccc(Cl)cc12 + ammonia (N) → Nc1ccc2cccc(O)c2c1 + hydrogen chloride (Cl): ΔH -12.9 kJ/mol
  broken: C-Cl in Oc1cccc2ccc(Cl)cc12 406.3, N-H in ammonia (N) 448.6
  formed: C-N in Nc1ccc2cccc(O)c2c1 436.7, Cl-H in hydrogen chloride (Cl) 431.1